Bond dissociation enthalpies of O=C(CC1CO1)ON=CC1CCC1, computed (gas phase, 298.15 K, ±2 kJ/mol)

bond: radicals formed | bond dissociation enthalpy (kJ/mol)
N-O: [O]C(=O)CC1CO1 + [N]=CC1CCC1 | 216
C-O: O=[C]CC1CO1 + [O]N=CC1CCC1 | 306
C-H: O=C(CC1CO1)ON=C[C]1CCC1 + hydrogen atom, [H] | 356
C-C: O=[C]ON=CC1CCC1 + [CH2]C1CO1 | 367
C-C: [CH2]C(=O)ON=CC1CCC1 + [CH]1CO1 | 384
C-H: O=C([CH]C1CO1)ON=CC1CCC1 + hydrogen atom, [H] | 388
C-C: [CH]=NOC(=O)CC1CO1 + [CH]1CCC1 | 412
C-H: O=C(CC1CO1)ON=CC1[CH]CC1 + hydrogen atom, [H] | 422
C-H: O=C(CC1CO1)ON=CC1C[CH]C1 + hydrogen atom, [H] | 423
C-H: O=C(CC1CO1)ON=[C]C1CCC1 + hydrogen atom, [H] | 429
C-H: O=C(CC1[CH]O1)ON=CC1CCC1 + hydrogen atom, [H] | 433
C-H: O=C(C[C]1CO1)ON=CC1CCC1 + hydrogen atom, [H] | 434